**Effects of one substituent, computed (isolated molecules, 298.15 K, ±0.6 kcal/mol)**

Bond dissociation enthalpy

substituent	molecule	product	bond dissociation enthalpy (kcal/mol)
H	C=CC(OC(C)=O)C1CCC1	C=CC([O])C1CCC1 + C[C]=O	100.0
ethyl	C=CC(OC(=O)CCC)C1CCC1	C=CC([O])C1CCC1 + CCC[C]=O	100.2
acetyl	C=CC(OC(=O)CC(C)=O)C1CCC1	C=CC([O])C1CCC1 + CC(=O)C[C]=O	100.5
phenoxy	C=CC(OC(=O)COc1ccccc1)C1CCC1	C=CC([O])C1CCC1 + O=[C]COc1ccccc1	100.8
cyanomethyl	C=CC(OC(=O)CCC#N)C1CCC1	C=CC([O])C1CCC1 + N#CCC[C]=O	101.2

substituent	molecule	product	bond dissociation enthalpy (kcal/mol)
dimethylphosphino	CP(C)C(N)(O)CC(=O)O	CP(C)C(N)(O)[CH]C(=O)O + [H]	92.0
4-chlorophenyl	NC(O)(CC(=O)O)c1ccc(Cl)cc1	NC(O)([CH]C(=O)O)c1ccc(Cl)cc1 + [H]	94.8
allyl	C=CCC(N)(O)CC(=O)O	C=CCC(N)(O)[CH]C(=O)O + [H]	96.3
H	NC(O)CC(=O)O	NC(O)[CH]C(=O)O + [H]	97.1
cyanomethyl	N#CCC(N)(O)CC(=O)O	N#CCC(N)(O)[CH]C(=O)O + [H]	97.9

Proton affinity

substituent	molecule	product	proton affinity (kcal/mol)
chloro	COC(=O)CNC(=O)c1cccc(Cl)c1	COC(=O)CNC(=[OH+])c1cccc(Cl)c1	215.3
acetoxy	COC(=O)CNC(=O)c1cccc(OC(C)=O)c1	COC(=O)CNC(=[OH+])c1cccc(OC(C)=O)c1	217.8
methoxy	COC(=O)CNC(=O)c1cccc(OC)c1	COC(=O)CNC(=[OH+])c1cccc(OC)c1	221.2
hydroxymethyl	COC(=O)CNC(=O)c1cccc(CO)c1	COC(=O)CNC(=[OH+])c1cccc(CO)c1	222.0
amino	COC(=O)CNC(=O)c1cccc(N)c1	COC(=O)CNC(=[OH+])c1cccc(N)c1	222.8